# Computed conformers of NN[C@H]1C[C@H](S(=O)(=O)[C@@H]2CCC[C@@H](C=O)S2)C1 (gas phase, atoms numbered as in the SMILES, hydrogens last, ±0.1 kcal/mol)

conformer: shape, energy above the lowest (kcal/mol)
- 1: H18-N1-N2-C3 -86°; N1-N2-C3-C4 -166°; C4-C5-S6-O7 -177°; C5-S6-C9-C10 -172°; C12-C13-C14-O15 125°; S6 on C9 axial; C14 on C13 equatorial, 0.00
- 2: H18-N1-N2-C3 156°; N1-N2-C3-C4 70°; C4-C5-S6-O7 -74°; C5-S6-C9-C10 -172°; C12-C13-C14-O15 -4°; S6 on C9 axial; C14 on C13 equatorial, 1.79
- 3: H18-N1-N2-C3 -84°; N1-N2-C3-C4 -43°; C4-C5-S6-O7 -71°; C5-S6-C9-C10 -172°; C12-C13-C14-O15 -6°; S6 on C9 axial; C14 on C13 equatorial, 2.18
- 4: H18-N1-N2-C3 85°; N1-N2-C3-C4 75°; C4-C5-S6-O7 -53°; C5-S6-C9-C10 -50°; C12-C13-C14-O15 -108°; S6 on C9 axial; C14 on C13 equatorial, 3.28
- 5: H18-N1-N2-C3 62°; N1-N2-C3-C4 62°; C4-C5-S6-O7 -172°; C5-S6-C9-C10 -170°; C12-C13-C14-O15 -115°; S6 on C9 axial; C14 on C13 equatorial, 3.38